Computed geometry (isolated molecules, Å, at the energy minimum)

CO[C@H]1CCC=C[C@H]1C(C)(C)C, C11H20O

32
CO[C@H]1CCC=C[C@H]1C(C)(C)C C11H20O
C -0.410 -1.699 2.382
C -0.917 0.089 -1.359
H -0.216 1.795 -0.307
C -0.458 -1.289 -1.837
H -2.655 0.931 -0.356
O -0.006 -1.159 1.146
H 0.291 -1.462 3.187
C 2.538 0.500 0.040
C 0.064 0.733 -0.339
H -1.687 0.584 -3.320
H -1.187 -1.688 -2.545
H 0.845 0.677 3.024
H -0.450 -2.778 2.262
H -3.023 -0.360 -1.500
H 1.697 0.738 -1.849
C 1.014 0.891 1.968
H -2.324 -0.757 0.069
C 2.388 0.403 1.528
H -1.060 0.565 1.489
H -1.416 1.992 -2.287
H -0.361 -1.981 -1.005
C 1.502 0.657 -0.787
H 0.951 1.975 1.850
C -0.078 0.259 1.109
H -1.403 -1.332 2.665
H -0.050 1.173 -3.049
C -1.019 1.017 -2.574
H 3.538 0.436 -0.372
H 2.534 -0.635 1.839
H 0.503 -1.232 -2.348
H 3.168 0.986 2.020
C -2.310 -0.031 -0.742

Rotational constants (GHz): 1.302, 0.805, 0.619

CP(C)c1cnc(C(F)F)c(CC[C@H](CO)[C@@H]2CO2)c1, C14H20F2NO2P

40
CP(C)c1cnc(C(F)F)c(CC[C@H](CO)[C@@H]2CO2)c1 C14H20F2NO2P
C -1.164 3.889 -2.340
H 1.641 2.785 -2.858
C 2.740 -0.163 2.416
C 1.951 -1.987 -0.701
H 1.067 -0.401 0.401
C 1.066 2.204 -2.138
O 2.760 -1.041 -1.376
C -1.068 -2.172 0.290
H -0.355 -0.528 -1.723
H -0.029 -1.874 2.148
H -1.842 -2.753 0.787
C -3.144 -0.745 2.029
C 0.208 -2.232 1.146
C -1.546 -0.767 0.038
C -2.467 -0.097 0.854
N -2.854 1.164 0.660
C -2.323 1.838 -0.364
H 0.502 -3.281 1.249
H -2.233 4.028 -2.495
H 2.513 -2.905 -0.491
H -0.900 4.198 -1.328
C -1.046 -0.046 -1.040
P -0.686 2.154 -2.694
C 1.387 -1.427 0.602
H 2.126 0.712 2.243
H -0.641 4.528 -3.051
H 3.205 -0.238 3.389
O 3.597 -0.520 1.322
F -3.887 -1.817 1.638
H -3.793 -0.037 2.536
H 1.482 1.196 -2.111
H 1.161 2.659 -1.151
C -1.405 1.286 -1.255
F -2.231 -1.221 2.925
H 1.152 -2.250 -1.392
H -0.888 -2.648 -0.674
H 3.351 -0.657 -0.719
H -2.660 2.860 -0.469
C 2.476 -1.369 1.637
H 2.776 -2.323 2.061

Rotational constants (GHz): 0.287, 0.275, 0.167

CCN(N)c1nsc(Cl)n1, C4H7ClN4S

17
CCN(N)c1nsc(Cl)n1 C4H7ClN4S
H -0.360 -2.255 -0.002
H -0.509 0.073 2.412
S 1.874 -0.370 -2.736
H -1.844 0.862 -0.230
C -0.476 0.410 1.379
N 1.051 1.121 -0.868
H 0.017 1.377 1.345
N 0.019 -1.891 0.868
H -2.353 -0.485 0.806
N 1.242 -1.141 -1.418
C 1.589 1.168 -2.045
C -1.876 0.494 0.796
C 0.883 -0.211 -0.550
N 0.377 -0.540 0.673
H 0.874 -2.408 1.030
H -2.489 1.177 1.382
Cl 1.981 2.619 -2.843

Rotational constants (GHz): 1.801, 0.630, 0.499

NN[C@]12NCN[C@H]1C[C@@H]2B(O)O, C5H13BN4O2

25
NN[C@]12NCN[C@H]1C[C@@H]2B(O)O C5H13BN4O2
H -2.559 0.147 -2.259
H -2.750 -0.287 2.859
N -1.517 0.235 -0.577
N 1.864 -0.008 -1.538
H 1.001 -2.275 0.752
B -1.115 -0.780 1.948
H 0.641 0.524 1.862
H 0.323 -1.448 -1.465
H 0.433 2.273 0.196
H 2.227 -1.014 0.842
N 0.496 1.608 -0.565
H -2.050 0.921 -0.050
C 1.187 -1.213 0.587
C -0.129 0.338 -0.203
H 2.328 2.044 -1.551
H 2.520 1.223 0.009
N -1.636 0.449 -1.986
O -1.992 0.139 2.453
C 0.169 -0.227 1.225
H 1.541 0.130 -2.489
H -0.757 -2.684 1.742
C 0.812 -0.720 -0.827
O -1.408 -2.100 2.130
C 1.899 1.293 -0.891
H -1.528 1.434 -2.203

Rotational constants (GHz): 1.471, 0.742, 0.635

CN(C)CCCCN(C)C, C8H20N2

30
CN(C)CCCCN(C)C C8H20N2
H 2.920 1.372 -2.401
H 3.299 1.836 -0.729
C 1.121 -0.476 -1.716
H -0.408 -0.412 2.526
H -1.219 0.769 -0.915
H -1.415 -3.258 0.428
N -1.252 -1.202 0.759
H 1.014 -0.189 -2.775
C 2.923 1.027 -1.354
H 0.575 2.088 -2.031
H 1.833 -1.299 -1.658
H -1.236 2.470 -0.515
C 0.698 1.770 -0.980
H -3.023 -0.112 1.031
C -0.678 1.542 -0.369
H -1.627 1.471 1.559
H 1.179 2.598 -0.453
C -0.362 -0.263 1.433
H -0.728 -2.842 2.011
H -2.678 -1.267 2.336
C -0.764 -2.555 0.948
H 0.654 -0.484 1.111
H -3.236 -1.837 0.749
H 0.084 1.807 1.630
H 0.159 -0.826 -1.349
C -0.666 1.197 1.119
C -2.614 -1.097 1.248
H 3.607 0.184 -1.275
N 1.602 0.630 -0.905
H 0.241 -2.643 0.537

Rotational constants (GHz): 2.049, 0.763, 0.643